Deprotonation enthalpies of COC(=O)c1cc(C(C)(C)C(O)c2nnon2)co1 (calculated, gas phase, 298.15 K, ±0.03 eV)

ion formed: atom | deprotonation enthalpy (eV)
- COC(=O)c1cc(C(C)(C)C([O-])c2nnon2)co1: O | 15.066